Tautomeric equilibria, computed (isolated molecules, 298.15 K, ±1.4 to 4 kJ/mol)

| tautomer A | tautomer B | ΔH (A to B) (kJ/mol) | ΔG (A to B) (kJ/mol) | B at equilibrium (%) |
| --- | --- | --- | --- | --- |
| C=CCc1ccnc(C(=O)O)n1 | C=CC=C1C=CN=C(C(=O)O)N1 | 24.0 | 25.5 | <1 |
| C=CCc1ccnc(C(=O)O)n1 | C=CC=C1C=CNC(C(=O)O)=N1 | 21.7 | 22.5 | <1 |
| C=CCc1ccnc(C(=O)O)n1 | CC=Cc1ccnc(C(=O)O)n1 | -25.4 | -25.4 | >99 |
| CSc1nnn[nH]1 | CSc1nn[nH]n1 | -1.3 | -0.6 | 56 |
| O=C(NC1CNCCc2ccnnc2C1)c1ccc2n[nH]cc2c1 | O=C(NC1CNCCc2ccnnc2C1)c1ccc2[nH]ncc2c1 | -14.4 | -15.1 | >99 |
| O=C(NC1CNCCc2ccnnc2C1)c1ccc2n[nH]cc2c1 | OC(=NC1CNCCc2ccnnc2C1)C1C=CC2=NN=CC2=C1 | 223.3 | 220.8 | <1 |
| O=C(NC1CNCCc2ccnnc2C1)c1ccc2n[nH]cc2c1 | OC(NC1CNCCc2ccnnc2C1)=c1ccc2c(c1)C=NN=2 | 181.9 | 181.0 | <1 |
| O=C(NC1CNCCc2ccnnc2C1)c1ccc2n[nH]cc2c1 | OC(=NC1CNCCc2ccnnc2C1)c1ccc2n[nH]cc2c1 | 59.2 | 61.3 | <1 |
| O=C(O)CSCS | OC(O)=CSCS | 85.5 | 84.1 | <1 |
| CCC(=O)SCc1ccc([N+](=O)[O-])cc1 | CC=C(O)SCc1ccc([N+](=O)[O-])cc1 | 76.5 | 77.3 | <1 |
| CC(C)(C)CSC(=O)Cc1ccc(F)cc1 | CC(C)(C)CSC(O)=Cc1ccc(F)cc1 | 75.9 | 74.0 | <1 |
| CSc1cccc(C(=O)CC#N)c1 | CSc1cccc(C(O)=CC#N)c1 | 13.3 | 13.9 | <1 |
| O=Cc1ccncc1COc1cc[nH]n1 | O=Cc1ccncc1COc1ccn[nH]1 | 12.0 | 11.2 | 1 |
| COC(=O)CC(CC=O)C(=O)O | COC(O)=CC(C=CO)C(=O)O | 146.2 | 146.1 | <1 |
| COC(=O)CC(CC=O)C(=O)O | COC(=O)CC(C=CO)=C(O)O | 110.9 | 114.3 | <1 |
| COC(=O)CC(CC=O)C(=O)O | COC(O)=CC(CC=O)=C(O)O | 173.7 | 173.8 | <1 |
| COC(=O)CC(CC=O)C(=O)O | COC(=O)CC(CC=O)=C(O)O | 82.1 | 83.0 | <1 |
| FCOc1ncnc(NCC2Cc3ccnnc3C(Cl)C2)n1 | FCOc1ncnc(=NCC2Cc3ccnnc3C(Cl)C2)[nH]1 | 66.6 | 64.9 | <1 |
| FCOc1ncnc(NCC2Cc3ccnnc3C(Cl)C2)n1 | FCOc1nc(=NCC2Cc3ccnnc3C(Cl)C2)nc[nH]1 | 92.0 | 90.0 | <1 |
| FCOc1ncnc(NCC2Cc3ccnnc3C(Cl)C2)n1 | FCOc1nc[nH]c(=NCC2Cc3ccnnc3C(Cl)C2)n1 | 64.8 | 63.5 | <1 |
| CC(=O)OCNS(=O)(=O)CS | C=C(O)OCNS(=O)(=O)CS | 115.3 | 120.4 | <1 |
| C=COC(C=CC1CCC1)NC(C)=O | C=COC(C=CC1CCC1)N=C(C)O | 51.3 | 54.9 | <1 |
| C=COC(C=CC1CCC1)NC(C)=O | C=COC(C=CC1CCC1)NC(=C)O | 110.6 | 108.7 | <1 |